Geometry (computed, gas phase, Å, at the energy minimum):

14
C4H8N2
H 2.53 0.48 -0.76
N -0.90 -1.46 1.27
H 0.46 2.21 -0.81
H -1.78 0.59 -0.60
H -0.95 -0.78 2.03
C 1.02 -0.81 0.07
H 1.55 -1.66 0.45
N -0.38 -0.84 0.10
H -1.84 -1.76 1.06
C 0.33 1.14 -0.97
C -0.80 0.55 -0.13
H 0.13 0.99 -2.04
C 1.49 0.29 -0.53
H -0.85 1.07 0.84
SMILES: NN1C=CCC1